**Enthalpies of isomers of C10H10F3N3O2S, calculated (gas phase, 298.15 K, ±0.8 kcal/mol)**

isomer: relative enthalpy (kcal/mol)
CS[C@H]1Cc2c([nH]c(OCC#N)c2OC(F)(F)F)N1: 27.6
CCc1ncn([C@H](O)c2ccc(OC(F)(F)F)s2)n1: 0.0